Bond strengths (calculated, isolated molecules, 298.15 K, some bonds left out, machine-learned potential, ±0.4 kcal/mol)

O=C1NCC1CCl

bond: radicals formed; bond dissociation enthalpy (kcal/mol)
- N-H: O=C1[N]CC1CCl + [H]; 109.1
- C-H: O=C1NC[C]1CCl + [H]; 98.7
- C-H: O=C1N[CH]C1CCl + [H]; 98.7
- C-H: O=C1NCC1[CH]Cl + [H]; 97.0
- C-C: O=C1[CH]CN1 + [CH2]Cl; 89.4
- C-Cl: [CH2]C1CNC1=O + [Cl]; 83.9

O=C1NCC1CO

- N-H: O=C1[N]CC1CO + [H]; 108.4
- O-H: [O]CC1CNC1=O + [H]; 106.7
- C-H: O=C1NC[C]1CO + [H]; 100.6
- C-H: O=C1N[CH]C1CO + [H]; 98.6
- C-O: [CH2]C1CNC1=O + [OH]; 94.9
- C-H: O=C1NCC1[CH]O + [H]; 94.5
- C-C: O=C1[CH]CN1 + [CH2]O; 89.1

O=C1NCC1Oc1ccccc1

- C-H: O=C1NCC1Oc1cc[c]cc1 + [H]; 113.6
- C-H: O=C1NCC1Oc1[c]cccc1 + [H]; 113.3
- C-H: O=C1NCC1Oc1c[c]ccc1 + [H]; 112.7
- N-H: O=C1[N]CC1Oc1ccccc1 + [H]; 108.6
- C-H: O=C1N[CH]C1Oc1ccccc1 + [H]; 98.9
- C-H: O=C1NC[C]1Oc1ccccc1 + [H]; 93.9
- C-O: O=C1[CH]CN1 + [O]c1ccccc1; 66.2

O=C1NCC1S

- N-H: O=C1[N]CC1S + [H]; 108.5
- C-H: O=C1N[CH]C1S + [H]; 98.1
- C-H: O=C1NC[C]1S + [H]; 90.8
- S-H: O=C1NCC1[S] + [H]; 86.9
- C-S: O=C1[CH]CN1 + [SH]; 74.4

O=C1NCC1[N+](=O)[O-]

- N-H: O=C1[N]CC1[N+](=O)[O-] + [H]; 109.5
- C-H: O=C1NC[C]1[N+](=O)[O-] + [H]; 102.1
- C-H: O=C1N[CH]C1[N+](=O)[O-] + [H]; 98.8
- C-N: O=C1[CH]CN1 + O=[N+][O-]; 57.3

O=C1NCC1[SiH3]

- N-H: O=C1[N]CC1[SiH3] + [H]; 108.4
- C-H: O=C1NC[C]1[SiH3] + [H]; 97.6
- C-H: O=C1N[CH]C1[SiH3] + [H]; 97.2
- Si-H: O=C1NCC1[SiH2] + [H]; 92.3
- C-Si: O=C1[CH]CN1 + [SiH3]; 87.1